**Enthalpies of homolysis, computed (gas phase, 298.15 K, some bonds left out, ±2 kJ/mol)**

c1ccc(COC2NC3(Nc4conn4)CCC3O2)nc1

bond  radicals formed                                            enthalpy of homolysis (kJ/mol)
C-H   [c]1ccc(COC2NC3(Nc4conn4)CCC3O2)nc1 + hydrogen atom, [H]   478
C-H   [c]1cccnc1COC1NC2(Nc3conn3)CCC2O1 + hydrogen atom, [H]     474
C-H   [c]1ccnc(COC2NC3(Nc4conn4)CCC3O2)c1 + hydrogen atom, [H]   470
C-N   [NH]C12CCC1OC(OCc1ccccn1)N2 + [c]1conn1                    465
C-H   [c]1cccc(COC2NC3(Nc4conn4)CCC3O2)n1 + hydrogen atom, [H]   452
C-H   [CH]1CC2OC(OCc3ccccn3)NC12Nc1conn1 + hydrogen atom, [H]    429
C-H   [CH]1CC2(Nc3conn3)NC(OCc3ccccn3)OC12 + hydrogen atom, [H]  427
C-H   c1ccc(COC2NC3(Nc4conn4)CC[C]3O2)nc1 + hydrogen atom, [H]   423
N-H   c1ccc(COC2[N]C3(Nc4conn4)CCC3O2)nc1 + hydrogen atom, [H]   416
C-C   [c]1ccccn1 + [CH2]OC1NC2(Nc3conn3)CCC2O1                   412
C-H   c1ccc(CO[C]2NC3(Nc4conn4)CCC3O2)nc1 + hydrogen atom, [H]   401
C-O   [O]Cc1ccccn1 + [CH]1NC2(Nc3conn3)CCC2O1                    381
N-H   c1ccc(COC2NC3([N]c4conn4)CCC3O2)nc1 + hydrogen atom, [H]   376
C-H   [CH](OC1NC2(Nc3conn3)CCC2O1)c1ccccn1 + hydrogen atom, [H]  360
C-O   [CH2]c1ccccn1 + [O]C1NC2(Nc3conn3)CCC2O1                   323
C-N   c1ccc(COC2N[C]3CCC3O2)nc1 + [NH]c1conn1                    322

NC(=O)c1cc(C(F)(F)F)co1

bond  radicals formed                                  enthalpy of homolysis (kJ/mol)
C-H   NC(=O)c1[c]c(C(F)(F)F)co1 + hydrogen atom, [H]   514
C-H   NC(=O)c1cc(C(F)(F)F)[c]o1 + hydrogen atom, [H]   508
C-F   NC(=O)c1cc([C](F)F)co1 + fluorine atom, [F]      507
C-C   NC(=O)c1c[c]co1 + F[C](F)F                       487
N-H   [NH]C(=O)c1cc(C(F)(F)F)co1 + hydrogen atom, [H]  478
C-C   N[C]=O + FC(F)(F)c1c[c]oc1                       459
C-N   amino radical, [NH2] + O=[C]c1cc(C(F)(F)F)co1    424

C=Cc1ccc([N+](=O)[O-])s1

bond  radicals formed                                   enthalpy of homolysis (kJ/mol)
C-C   vinyl radical, [CH]=C + O=[N+]([O-])c1cc[c]s1     511
C-H   C=Cc1c[c]c([N+](=O)[O-])s1 + hydrogen atom, [H]   496
C-H   C=Cc1[c]cc([N+](=O)[O-])s1 + hydrogen atom, [H]   486
C-H   [CH]=Cc1ccc([N+](=O)[O-])s1 + hydrogen atom, [H]  468
C-H   C=[C]c1ccc([N+](=O)[O-])s1 + hydrogen atom, [H]   418
C-N   C=Cc1cc[c]s1 + O=[N+][O-]                         312